## Computed enthalpies of isomers (gas phase, 298.15 K)

### C13H10N2 (±0.2 kcal/mol)

isomer	relative enthalpy (kcal/mol)
N#Cc1ccc(/C=C\[C@H]2C[C@@H]2C#N)cc1	2.1
N#Cc1ccc(/C=C\[C@H]2C[C@H]2C#N)cc1	1.8
N#Cc1ccc(/C=C/[C@H]2C[C@H]2C#N)cc1	1.0
N#Cc1ccc(/C=C/[C@H]2C[C@@H]2C#N)cc1	0.0

### C11H13BrO (±0.2 kcal/mol)

isomer	relative enthalpy (kcal/mol)
Br[C@H](CCc1ccccc1)[C@H]1CO1	0.9
Br[C@H](CCc1ccccc1)[C@@H]1CO1	0.0

### C10H12F3N3O4 (±0.3 kcal/mol)

isomer	relative enthalpy (kcal/mol)
O=C(Oc1cnn[nH]1)[C@H]1CC[C@@H](OC(F)(F)F)CCO1	0.0
O=C(Oc1cnn[nH]1)[C@H]1CC[C@H](OC(F)(F)F)CCO1	0.0

### C9H14OSi (±0.2 kcal/mol)

isomer	relative enthalpy (kcal/mol)
C=C/C=C(/[SiH3])C(=O)C1CCC1	2.6
C=C/C=C(\[SiH3])C(=O)C1CCC1	0.0

### C7H11F2N (±0.2 kcal/mol)

isomer	relative enthalpy (kcal/mol)
FC(F)[C@H]1N[C@H]1C1CCC1	0.9
FC(F)[C@H]1N[C@@H]1C1CCC1	0.0

### C10H11ClF2 (±0.6 kcal/mol)

isomer	relative enthalpy (kcal/mol)
FC[C@H](Cl)CCc1ccc(F)cc1	8.9
FC(F)[C@H](Cl)CCc1ccccc1	2.8
FC(F)CCCc1ccc(Cl)cc1	2.4
FC(F)CC[C@H](Cl)c1ccccc1	2.0
Cc1ccc(C[C@H](Cl)C(F)F)cc1	1.8
Cc1ccc([C@H](Cl)CC(F)F)cc1	0.0